Electron affinities of radicals, computed (isolated molecules, 298.15 K, ±0.5 kcal/mol)

radical: anion; electron affinity (kcal/mol)
O=C(O)[CH]NC(F)F: O=C(O)[CH-]NC(F)F; 38.7
COC1=CC=C(F)[N]1: COc1ccc(F)[n-]1; 41.2
Nc1ccc([S])cn1: Nc1ccc([S-])cn1; 51.4
[NH]c1ccc(S)cn1: [NH-]c1ccc(S)cn1; 51.7
PC=C[S]: PC=C[S-]; 55.6
O=C(O)C[N]C(F)F: O=C(O)C[N-]C(F)F; 75.8
[O]C(=O)CNC(F)F: O=C([O-])CNC(F)F; 92.0